## Reaction thermochemistry, calculated (isolated molecules, 298.15 K, ±0.5 kcal/mol)

reaction	type	ΔH (kcal/mol)	Gibbs energy of reaction (kcal/mol)
O=C1CCC1Br + [H][H] (hydrogen) → OC1CCC1Br	hydrogenation of the C=O bond	-17.8	-8.6
O=C1CCC1Br + ClCl (chlorine) → O=C1CC(Cl)C1Br + Cl (hydrogen chloride)	chlorination of a saturated carbon	-28.7	-28.1
O=C1CCC1Br + O (water) → OC1(O)CCC1Br	hydration of the carbonyl group	-9.3	2.9
O=C1CCC1Br + Cl (hydrogen chloride) → O=C1CCC1Cl + Br (hydrogen bromide)	exchange of bromine for chlorine	1.7	1.9